## Reaction enthalpies from bond strengths (calculated, gas phase, 298.15 K, bond dissociation enthalpies in kcal/mol, ±0.5 kcal/mol)

O=C(O)c1ncc(O)cn1 + C -> CC(=O)O + Oc1cncnc1: ΔH 1.0 kcal/mol
  broken: C-C in O=C(O)c1ncc(O)cn1 100.3, C-H in C 104.7
  formed: C-C in CC(=O)O 93.8, C-H in Oc1cncnc1 110.2

COCS(=O)(=O)NCNC(C)=O + C -> CC + CC(=O)NCNS(=O)(=O)CO: ΔH -8.8 kcal/mol
  broken: C-O in COCS(=O)(=O)NCNC(C)=O 85.1, C-H in C 104.7
  formed: C-C in CC 90.0, O-H in CC(=O)NCNS(=O)(=O)CO 108.6